Bond dissociation enthalpy by substituent (computed, gas phase, 298.15 K, machine-learned potential, ±0.5 kcal/mol):

{"substituent": "tert-butyl", "molecule": "CC(=O)Oc1ccccc1C(C)(C)C", "product": "CC(=O)Oc1cc[c]cc1C(C)(C)C + [H]", "bond_dissociation_enthalpy_kcal_per_mol": 113.0}
{"substituent": "aminomethyl", "molecule": "CC(=O)Oc1ccccc1CN", "product": "CC(=O)Oc1cc[c]cc1CN + [H]", "bond_dissociation_enthalpy_kcal_per_mol": 113.1}
{"substituent": "mercapto", "molecule": "CC(=O)Oc1ccccc1S", "product": "CC(=O)Oc1cc[c]cc1S + [H]", "bond_dissociation_enthalpy_kcal_per_mol": 113.4}
{"substituent": "chloro", "molecule": "CC(=O)Oc1ccccc1Cl", "product": "CC(=O)Oc1cc[c]cc1Cl + [H]", "bond_dissociation_enthalpy_kcal_per_mol": 113.5}
{"substituent": "carbamoyl", "molecule": "CC(=O)Oc1ccccc1C(N)=O", "product": "CC(=O)Oc1cc[c]cc1C(N)=O + [H]", "bond_dissociation_enthalpy_kcal_per_mol": 113.6}
{"substituent": "methoxycarbonyl", "molecule": "COC(=O)c1ccccc1OC(C)=O", "product": "COC(=O)c1c[c]ccc1OC(C)=O + [H]", "bond_dissociation_enthalpy_kcal_per_mol": 113.6}
{"substituent": "formyl", "molecule": "CC(=O)Oc1ccccc1C=O", "product": "CC(=O)Oc1cc[c]cc1C=O + [H]", "bond_dissociation_enthalpy_kcal_per_mol": 113.8}
{"substituent": "methylsulfonyl", "molecule": "CC(=O)Oc1ccccc1S(C)(=O)=O", "product": "CC(=O)Oc1cc[c]cc1S(C)(=O)=O + [H]", "bond_dissociation_enthalpy_kcal_per_mol": 113.9}